Calculated positions (Å), relaxed molecules. Atoms in no particular order

Positions:
H1 -0.731 -2.066 0.185
H2 3.064 -0.866 0.987
H3 -0.859 -0.927 1.526
C4 1.216 0.249 0.462
C5 -2.393 -0.622 0.038
C6 2.379 0.810 -0.305
O7 -3.166 1.663 -0.401
H8 -2.711 -1.106 -0.887
C9 -0.982 -1.042 0.449
C10 -0.069 -0.029 -0.256
H11 -0.617 2.032 -0.660
N12 -0.931 1.139 -0.320
H13 1.094 0.590 1.483
H14 3.021 1.521 0.191
C15 -2.266 0.865 -0.248
C16 2.406 -0.616 0.170
H17 2.242 0.979 -1.364
H18 2.288 -1.392 -0.572
H19 0.172 -0.382 -1.267
H20 -3.156 -0.802 0.789

Bonds of each atom but hydrogen, with their lengths:
C4: C6 1.502, C10 1.498, H13 1.083, C16 1.500
C5: H8 1.091, C9 1.528, C15 1.520, H20 1.086
C6: C4 1.502, H14 1.079, C16 1.503, H17 1.081
O7: C15 1.213
C9: H1 1.087, H3 1.090, C5 1.528, C10 1.535
C10: C4 1.498, C9 1.535, N12 1.453, H19 1.098
N12: C10 1.453, H11 1.006, C15 1.365
C15: C5 1.520, O7 1.213, N12 1.365
C16: H2 1.078, C4 1.500, C6 1.503, H18 1.080

Double bond: O7=C15

SMILES: O=C1CC[C@H](C2CC2)N1

Atoms in the order of the SMILES: O7, C15, C5, C9, C10, C4, C6, C16, N12


Positions:
C1 -2.051 -0.325 0.263
H2 1.484 -1.152 -2.360
H3 -2.983 -0.516 -0.254
C4 -1.044 0.388 -0.367
H5 0.942 2.426 -0.651
C6 -1.874 -0.810 1.562
C7 0.169 0.636 0.278
H8 3.121 -0.504 -2.306
H9 -3.794 -1.410 1.830
H10 -1.197 0.754 -1.373
C11 -0.662 -0.567 2.208
O12 1.638 0.945 -3.823
C13 1.259 1.410 -0.415
H14 2.138 1.466 0.229
C15 2.164 -0.523 -1.789
N16 -2.863 -1.583 2.171
H17 -0.504 -0.944 3.211
H18 -2.833 -1.581 3.176
C19 0.344 0.147 1.567
N20 1.632 0.821 -1.685
N21 1.358 1.517 -2.775
H22 1.278 0.324 2.084
H23 2.278 -0.916 -0.784

Bonds of each atom but hydrogen, with their lengths:
C1: H3 1.083, C4 1.385, C6 1.398
C4: C1 1.385, C7 1.396, H10 1.081
C6: C1 1.398, C11 1.395, N16 1.395
C7: C4 1.396, C13 1.506, C19 1.390
C11: C6 1.395, H17 1.083, C19 1.390
O12: N21 1.226
C13: H5 1.090, C7 1.506, H14 1.091, N20 1.449
C15: H2 1.088, H8 1.088, N20 1.449, H23 1.085
N16: C6 1.395, H9 1.006, H18 1.005
C19: C7 1.390, C11 1.390, H22 1.082
N20: C13 1.449, C15 1.449, N21 1.322
N21: O12 1.226, N20 1.322

Double bond: O12=N21
Aromatic bonds: C1:C4, C1:C6, C4:C7, C6:C11, C7:C19, C11:C19

SMILES: CN(Cc1ccc(N)cc1)N=O

Atoms in the order of the SMILES: C15, N20, C13, C7, C4, C1, C6, N16, C11, C19, N21, O12


Positions:
H1 -0.669 1.881 -1.617
C2 -0.479 2.220 1.085
H3 0.388 0.459 -1.693
H4 0.572 -2.591 -1.338
O5 -0.035 -2.596 1.130
B6 0.073 -1.551 0.259
O7 0.410 -1.690 -1.058
H8 -0.486 -0.154 1.931
H9 1.023 2.035 -1.184
C10 0.165 1.365 -1.143
C11 -0.173 1.059 0.286
H12 0.147 -3.463 0.765
C13 -0.219 -0.149 0.880
N14 -0.716 3.176 1.697

Bonds of each atom but hydrogen, with their lengths:
C2: C11 1.442, N14 1.160
O5: B6 1.365, H12 0.958
B6: O5 1.365, O7 1.367, C13 1.561
O7: H4 0.957, B6 1.367
C10: H1 1.089, H3 1.083, H9 1.089, C11 1.500
C11: C2 1.442, C10 1.500, C13 1.347
C13: B6 1.561, H8 1.084, C11 1.347
N14: C2 1.160

Double bond: C11=C13
Triple bond: C2#N14

SMILES: C/C(C#N)=C\B(O)O

Atoms in the order of the SMILES: C10, C11, C2, N14, C13, B6, O7, O5


Positions:
H1 -0.909 1.291 2.460
H2 1.176 1.836 -1.556
H3 1.913 1.868 1.365
H4 -0.130 -3.390 -0.124
C5 0.024 3.011 1.426
H6 -0.866 -2.031 -2.774
C7 -0.203 -0.397 0.192
C8 -0.015 1.893 2.426
H9 -0.594 -4.238 -1.598
H10 -0.567 -0.899 1.072
C11 -0.132 -3.330 -1.211
H12 -0.841 3.142 0.794
C13 -0.285 -0.827 -1.153
C14 -0.880 -2.088 -1.687
H15 0.904 -3.304 -1.546
N16 0.286 0.052 -1.970
H17 0.545 3.916 1.693
H18 0.478 2.040 3.374
H19 -1.926 -2.153 -1.381
C20 0.454 0.813 0.151
C21 0.848 1.764 1.206
N22 0.725 1.034 -1.158

Bonds of each atom but hydrogen, with their lengths:
C5: C8 1.500, H12 1.079, H17 1.078, C21 1.511
C7: H10 1.077, C13 1.414, C20 1.377
C8: H1 1.078, C5 1.500, H18 1.079, C21 1.500
C11: H4 1.089, H9 1.090, C14 1.526, H15 1.089
C13: C7 1.414, C14 1.493, N16 1.329
C14: H6 1.089, C11 1.526, C13 1.493, H19 1.092
N16: C13 1.329, N22 1.348
C20: C7 1.377, C21 1.474, N22 1.355
C21: H3 1.082, C5 1.511, C8 1.500, C20 1.474
N22: H2 1.003, N16 1.348, C20 1.355

Aromatic bonds: C7:C13, C7:C20, C13:N16, N16:N22, C20:N22

SMILES: CCc1cc(C2CC2)[nH]n1

Atoms in the order of the SMILES: C11, C14, C13, C7, C20, C21, C8, C5, N22, N16


Positions:
N1 -1.013 3.096 -3.090
C2 -0.342 -1.389 0.922
H3 0.956 -2.642 2.140
C4 0.483 -0.153 1.189
H5 -0.774 2.899 0.045
H6 1.772 1.679 -1.235
H7 -1.587 -0.511 -0.626
C8 0.514 -2.635 1.144
H9 -0.088 -3.536 1.032
H10 -1.146 -1.397 1.665
H11 -1.577 -2.278 -0.605
C12 0.714 0.793 0.317
C13 0.927 1.740 -0.561
C14 0.029 2.947 -0.688
C15 -0.963 -1.389 -0.465
H16 1.323 -2.670 0.414
H17 0.591 3.864 -0.507
H18 -0.187 -1.390 -1.232
C19 -0.561 3.039 -2.028
H20 0.931 -0.066 2.173

Bonds of each atom but hydrogen, with their lengths:
N1: C19 1.156
C2: C4 1.510, C8 1.528, H10 1.095, C15 1.520
C4: C2 1.510, C12 1.307, H20 1.085
C8: C2 1.528, H3 1.090, H9 1.089, H16 1.090
C12: C4 1.307, C13 1.309
C13: H6 1.083, C12 1.309, C14 1.510
C14: H5 1.088, C13 1.510, H17 1.091, C19 1.467
C15: C2 1.520, H7 1.089, H11 1.089, H18 1.091
C19: N1 1.156, C14 1.467

Double bonds: C4=C12, C12=C13
Triple bond: N1#C19

SMILES: CC(C)C=C=CCC#N

Atoms in the order of the SMILES: C8, C2, C15, C4, C12, C13, C14, C19, N1


Positions:
H1 0.136 4.443 -2.912
F2 -1.921 3.802 -0.003
H3 -1.430 -4.255 1.685
H4 2.749 -0.318 -0.002
H5 -1.475 0.185 0.495
C6 1.613 -2.103 0.278
H7 -0.808 -5.670 0.812
C8 -0.133 2.325 -0.521
C9 -0.760 -1.827 0.521
H10 2.469 -2.762 0.234
C11 0.346 -2.662 0.461
C12 1.763 -0.737 0.147
C13 -0.970 -4.600 0.758
C14 0.527 3.199 -1.582
C15 -0.602 -0.443 0.401
H16 1.781 1.746 -0.229
H17 -1.634 -4.374 -0.080
C18 0.653 0.116 0.204
O19 0.305 -4.020 0.573
F20 -1.263 2.462 1.542
H21 -1.752 -2.223 0.675
H22 -0.912 1.732 -1.010
N23 0.859 1.503 0.103
O24 1.711 3.227 -1.776
C25 -0.849 3.200 0.515
F26 -0.038 4.148 0.990
O27 -0.364 3.910 -2.279

Bonds of each atom but hydrogen, with their lengths:
F2: C25 1.334
C6: H10 1.081, C11 1.397, C12 1.380
C8: C14 1.525, H22 1.094, N23 1.431, C25 1.533
C9: C11 1.387, C15 1.398, H21 1.079
C11: C6 1.397, C9 1.387, O19 1.363
C12: H4 1.082, C6 1.380, C18 1.401
C13: H3 1.091, H7 1.084, H17 1.093, O19 1.413
C14: C8 1.525, O24 1.200, O27 1.336
C15: H5 1.080, C9 1.398, C18 1.388
C18: C12 1.401, C15 1.388, N23 1.406
O19: C11 1.363, C13 1.413
F20: C25 1.331
N23: C8 1.431, H16 1.010, C18 1.406
O24: C14 1.200
C25: F2 1.334, C8 1.533, F20 1.331, F26 1.335
F26: C25 1.335
O27: H1 0.967, C14 1.336

Double bond: C14=O24
Aromatic bonds: C6:C11, C6:C12, C9:C11, C9:C15, C12:C18, C15:C18

SMILES: COc1ccc(N[C@H](C(=O)O)C(F)(F)F)cc1

Atoms in the order of the SMILES: C13, O19, C11, C9, C15, C18, N23, C8, C14, O24, O27, C25, F26, F20, F2, C12, C6